Conformers (computed, isolated molecules, atoms numbered as in the SMILES, hydrogens last, ±0.1 kcal/mol)

**CC(C)CC(=O)c1cccc(CO)c1**

conformer: shape, relative energy (kcal/mol)
1: C1-C2-C4-C5 -167°; C2-C4-C5-O6 7°; C4-C5-C7-C8 -3°; C10-C11-C12-O13 -51°; C11-C12-O13-H29 -59°, 0.00
2: C1-C2-C4-C5 167°; C2-C4-C5-O6 -9°; C4-C5-C7-C8 -176°; C10-C11-C12-O13 140°; C11-C12-O13-H29 -59°, 0.08
3: C1-C2-C4-C5 -69°; C2-C4-C5-O6 -9°; C4-C5-C7-C8 -175°; C10-C11-C12-O13 -137°; C11-C12-O13-H29 59°, 0.09
4: C1-C2-C4-C5 -175°; C2-C4-C5-O6 -105°; C4-C5-C7-C8 -171°; C10-C11-C12-O13 129°; C11-C12-O13-H29 -58°, 0.35
5: C1-C2-C4-C5 167°; C2-C4-C5-O6 -6°; C4-C5-C7-C8 2°; C10-C11-C12-O13 10°; C11-C12-O13-H29 -178°, 0.66

**C#C[C@](N)(C#N)C[S@](C)=O**

1: C2-C3-N4-H12 175°; C2-C3-C7-S8 168°; C3-C7-S8-C9 169°; hydrogen bond N4-H···O10 2.09 Å, 0.00
2: C2-C3-N4-H12 -56°; C2-C3-C7-S8 -61°; C3-C7-S8-C9 91°; hydrogen bond N4-H···O10 2.04 Å, 1.73
3: C2-C3-N4-H12 42°; C2-C3-C7-S8 175°; C3-C7-S8-C9 174°; hydrogen bond N4-H···O10 2.11 Å, 2.00
4: C2-C3-N4-H12 -56°; C2-C3-C7-S8 -179°; C3-C7-S8-C9 -99°, 2.29
5: C2-C3-N4-H12 -167°; C2-C3-C7-S8 -56°; C3-C7-S8-C9 -94°, 3.00

18
C#C[C@](N)(C#N)C[S@](C)=O conformer 1, 0.00 kcal/mol
C -0.881 -1.959 -2.678
C -0.689 -1.018 -1.954
C -0.449 0.120 -1.054
N -1.722 0.700 -0.658
C 0.442 1.084 -1.763
N 1.116 1.858 -2.296
C 0.269 -0.400 0.206
S 0.911 0.957 1.228
C 1.295 -0.081 2.640
O -0.253 1.796 1.614
H -1.060 -2.786 -3.321
H -1.564 1.429 0.032
H -2.196 1.090 -1.462
H 1.121 -1.020 -0.071
H -0.456 -0.972 0.785
H 0.381 -0.560 2.986
H 1.690 0.577 3.409
H 2.048 -0.815 2.356

18
C#C[C@](N)(C#N)C[S@](C)=O conformer 2, 1.73 kcal/mol
C 1.743 1.402 0.985
C 1.013 0.449 0.892
C 0.122 -0.730 0.878
N -0.990 -0.651 1.819
C 0.943 -1.907 1.248
N 1.579 -2.835 1.512
C -0.445 -1.042 -0.524
S -1.471 0.278 -1.264
C -0.174 1.155 -2.143
O -1.927 1.173 -0.168
H 2.375 2.252 1.059
H -0.632 -0.502 2.753
H -1.552 0.154 1.558
H -1.100 -1.903 -0.412
H 0.352 -1.280 -1.227
H 0.605 1.462 -1.452
H -0.656 2.021 -2.589
H 0.216 0.505 -2.925

18
C#C[C@](N)(C#N)C[S@](C)=O conformer 3, 2.00 kcal/mol
C -0.744 0.013 3.324
C -0.407 0.405 2.237
C 0.028 0.823 0.898
N 1.431 1.218 0.952
C -0.780 1.997 0.483
N -1.433 2.877 0.118
C -0.284 -0.343 -0.076
S 0.066 0.105 -1.798
C -0.243 -1.534 -2.458
O 1.532 0.334 -1.884
H -1.044 -0.311 4.290
H 1.936 0.554 1.524
H 1.827 1.194 0.018
H -1.338 -0.616 -0.017
H 0.346 -1.193 0.189
H 0.416 -2.247 -1.968
H -0.018 -1.483 -3.520
H -1.290 -1.793 -2.311

18
C#C[C@](N)(C#N)C[S@](C)=O conformer 4, 2.29 kcal/mol
C -0.868 2.409 -2.252
C -0.682 1.380 -1.658
C -0.438 0.130 -0.926
N -0.147 -0.934 -1.878
C -1.640 -0.165 -0.098
N -2.547 -0.454 0.560
C 0.781 0.328 -0.008
S 1.230 -1.163 0.946
C 0.434 -0.709 2.487
O 2.687 -1.066 1.177
H -1.031 3.315 -2.782
H -0.897 -1.015 -2.552
H -0.058 -1.819 -1.394
H 0.643 1.175 0.662
H 1.648 0.493 -0.645
H 0.631 -1.520 3.184
H 0.891 0.212 2.844
H -0.637 -0.597 2.334

**OB(O)[C@H]1CN[C@H](O)N[C@@H](F)[C@H]1Br**

1: H14-O1-B2-O3 2°; O1-B2-O3-H15 -174°; O1-B2-C4-C5 70°; N6-C7-O8-H21 -74°, 0.00
2: H14-O1-B2-O3 -4°; O1-B2-O3-H15 -177°; O1-B2-C4-C5 131°; N6-C7-O8-H21 -81°; hydrogen bond O3-H···N6 2.05 Å, 0.44
3: H14-O1-B2-O3 2°; O1-B2-O3-H15 -5°; O1-B2-C4-C5 3°; N6-C7-O8-H21 -37°, 5.39
4: H14-O1-B2-O3 3°; O1-B2-O3-H15 -5°; O1-B2-C4-C5 -50°; N6-C7-O8-H21 -65°; hydrogen bond N6-H···O1 2.13 Å, 7.43